## Enthalpies of homolysis (calculated, isolated molecules, 298.15 K, from a machine-learned potential, ±2 kJ/mol)

### Cc1ccc(COS(=O)(=O)O)cc1

bond  radicals formed                    enthalpy of homolysis (kJ/mol)
C-C   [CH3] + O=S(=O)(O)OCc1cc[c]cc1     436
C-C   Cc1cc[c]cc1 + [CH2]OS(=O)(=O)O     443
C-O   [CH2]c1ccc(C)cc1 + [O]S(=O)(=O)O   330
O-S   Cc1ccc(C[O])cc1 + O=[S](=O)O       360
O-S   Cc1ccc(CO[S](=O)=O)cc1 + [OH]      391
C-H   [CH2]c1ccc(COS(=O)(=O)O)cc1 + [H]  380
C-H   Cc1[c]cc(COS(=O)(=O)O)cc1 + [H]    473
C-H   Cc1c[c]c(COS(=O)(=O)O)cc1 + [H]    474
C-H   Cc1ccc([CH]OS(=O)(=O)O)cc1 + [H]   375
O-H   Cc1ccc(COS([O])(=O)=O)cc1 + [H]    461

### N#CCCOS(=O)(=O)O

bond  radicals formed              enthalpy of homolysis (kJ/mol)
C-C   [C]#N + [CH2]COS(=O)(=O)O    504
C-C   [CH2]C#N + [CH2]OS(=O)(=O)O  353
C-O   [CH2]CC#N + [O]S(=O)(=O)O    378
O-S   N#CCC[O] + O=[S](=O)O        354
O-S   N#CCCO[S](=O)=O + [OH]       396
C-H   N#C[CH]COS(=O)(=O)O + [H]    396
C-H   N#CC[CH]OS(=O)(=O)O + [H]    422
O-H   N#CCCOS([O])(=O)=O + [H]     465